Calculated conformers (isolated molecules, atoms numbered as in the SMILES, hydrogens last, ±0.4 kJ/mol)

CC(C)(C)c1cccc2ccc(C#N)cc12:

conformer,shape,relative energy (kJ/mol)
1,C1-C2-C5-C6 -118°,0.0
2,C1-C2-C5-C6 -180°,18.6

CS(=O)(=O)[C@@]12CCN[C@@H]1CO[C@@H]2NN:

conformer,shape,relative energy (kJ/mol)
1,C1-S2-C5-C6 61°; O11-C12-N13-N14 63°; C12-N13-N14-H28 -33°,0.0
2,C1-S2-C5-C6 66°; O11-C12-N13-N14 72°; C12-N13-N14-H28 164°,2.9
3,C1-S2-C5-C6 72°; O11-C12-N13-N14 60°; C12-N13-N14-H28 85°,4.1
4,C1-S2-C5-C6 64°; O11-C12-N13-N14 -48°; C12-N13-N14-H28 -164°,8.0
5,C1-S2-C5-C6 -169°; O11-C12-N13-N14 -50°; C12-N13-N14-H28 -160°,12.3

CS(=O)(=O)[C@@]12CCN[C@@H]1CO[C@H]2NN:

conformer,shape,relative energy (kJ/mol)
1,C1-S2-C5-C6 72°; O11-C12-N13-N14 -61°; C12-N13-N14-H28 -164°; hydrogen bond N13-H···O4 2.23 Å,0.0
2,C1-S2-C5-C6 73°; O11-C12-N13-N14 -51°; C12-N13-N14-H28 -85°; hydrogen bond N13-H···O3 2.21 Å,0.2
3,C1-S2-C5-C6 56°; O11-C12-N13-N14 -70°; C12-N13-N14-H28 78°; hydrogen bond N13-H···O3 2.28 Å,12.0
4,C1-S2-C5-C6 -166°; O11-C12-N13-N14 -144°; C12-N13-N14-H28 -78°; hydrogen bond N14-H···O3 2.08 Å,12.8

C=C[C@@H](OC/C=C/CC(=O)O)C(N)=O:

conformer,shape,relative energy (kJ/mol)
1,C1-C2-C3-O4 123°; C2-C3-O4-C5 -65°; C3-O4-C5-C6 -64°; O4-C5-C6-C7 118°; C6-C7-C8-C9 121°,0.0
2,C1-C2-C3-O4 3°; C2-C3-O4-C5 -157°; C3-O4-C5-C6 73°; O4-C5-C6-C7 -121°; C6-C7-C8-C9 128°,2.4
3,C1-C2-C3-O4 2°; C2-C3-O4-C5 -154°; C3-O4-C5-C6 79°; O4-C5-C6-C7 5°; C6-C7-C8-C9 119°,3.2
4,C1-C2-C3-O4 135°; C2-C3-O4-C5 -153°; C3-O4-C5-C6 -64°; O4-C5-C6-C7 -99°; C6-C7-C8-C9 -109°,7.9
5,C1-C2-C3-O4 -2°; C2-C3-O4-C5 -88°; C3-O4-C5-C6 -84°; O4-C5-C6-C7 -118°; C6-C7-C8-C9 127°,8.1